Calculated reaction enthalpies from bond strengths (gas phase, 298.15 K, bond dissociation enthalpies in kcal/mol, machine-learned potential, ±0.5 kcal/mol):

CCC#C[Si](C)(C)C + [H][H] -> CC#C[Si](C)(C)C + C: ΔH -13.1 kcal/mol
  broken: C-C in CCC#C[Si](C)(C)C 77.8, H-H in [H][H] 104.1
  formed: C-H in CC#C[Si](C)(C)C 90.3, C-H in C 104.7